**Computed bond lengths and angles of O=C(O)NC(=O)c1csc(S(=O)(=O)c2ccns2)n1 (isolated molecules, atoms numbered as in the SMILES, hydrogens last)**

bond: length (Å)
O1=C2: 1.196
C2-O3: 1.321
C2-N4: 1.416
N4-C5: 1.359
C5=O6: 1.225
C5-C7: 1.480
C7:C8: 1.370
C8:S9: 1.699
S9:C10: 1.719
C10-S11: 1.771
S11=O12: 1.422
S11=O13: 1.429
S11-C14: 1.740
C14:C15: 1.372
C15:C16: 1.414
C16:N17: 1.323
N17:S18: 1.635
C10:N19: 1.299
N19:C7: 1.367
S18:C14: 1.704

angle: value (degrees)
O1-C2-O3: 125.0
O1-C2-N4: 120.1
O3-C2-N4: 114.9
C2-N4-C5: 126.7
N4-C5-O6: 124.2
N4-C5-C7: 114.4
O6-C5-C7: 121.4
C5-C7-C8: 123.8
C5-C7-N19: 120.5
C8-C7-N19: 115.7
C7-C8-S9: 110.0
C8-S9-C10: 88.8
S9-C10-S11: 120.1
S9-C10-N19: 116.0